Computed positions (Å) and forces (eV/Å, ±0.009), distorted molecules. Atoms in the order of the SMILES, hydrogens last

**O/N=C(\CC1CCC1)Oc1ccccc1**

Energy above the relaxed shape: 0.412 eV

O1: at (2.830, 0.499, -0.811); force (-1.483, -0.682, 1.015)
N2: at (1.539, -0.079, -1.183); force (-0.112, -0.527, 2.435)
C3: at (0.962, -0.527, -0.083); force (0.383, 0.724, -2.142)
C4: at (1.429, -0.421, 1.329); force (0.688, -0.494, -0.695)
C5: at (1.105, 0.932, 1.895); force (-1.664, -0.103, 0.852)
C6: at (-0.423, 1.259, 2.138); force (0.522, 1.035, -1.192)
C7: at (-0.034, 1.944, 3.450); force (0.362, 1.028, -0.304)
C8: at (1.255, 1.132, 3.409); force (1.375, -0.675, 1.047)
O9: at (-0.262, -1.110, -0.197); force (-0.178, 0.187, -0.415)
C10: at (-0.860, -1.135, -1.475); force (-0.110, 1.818, 0.776)
C11: at (-0.718, -2.220, -2.242); force (0.779, -3.297, -1.273)
C12: at (-1.370, -2.329, -3.496); force (0.145, 0.583, 0.441)
C13: at (-2.124, -1.264, -3.929); force (-1.077, 0.744, -0.594)
C14: at (-2.291, -0.117, -3.118); force (0.550, -0.319, -0.535)
C15: at (-1.627, -0.037, -1.923); force (0.321, -0.249, 1.452)
H16: at (3.150, 0.685, -1.667); force (0.658, 0.381, -1.335)
H17: at (0.986, -1.246, 1.898); force (-0.026, 0.332, -0.015)
H18: at (2.511, -0.568, 1.288); force (-0.005, 0.017, 0.211)
H19: at (1.554, 1.735, 1.332); force (0.295, 0.135, -0.175)
H20: at (-0.980, 0.372, 2.307); force (-0.479, -0.856, 0.123)
H21: at (-0.919, 1.863, 1.360); force (0.081, -0.243, 0.351)
H22: at (0.201, 3.023, 3.290); force (-0.279, -0.755, 0.114)
H23: at (-0.694, 1.848, 4.299); force (-0.110, -0.065, 0.185)
H24: at (1.182, 0.167, 3.971); force (-0.170, 0.618, -0.558)
H25: at (2.191, 1.595, 3.750); force (-0.286, 0.041, -0.032)
H26: at (-0.089, -3.085, -1.910); force (-0.642, 1.029, -0.166)
H27: at (-1.286, -3.197, -4.134); force (0.199, -0.091, 0.245)
H28: at (-2.659, -1.281, -4.897); force (0.483, -0.155, 0.662)
H29: at (-2.844, 0.744, -3.454); force (-0.236, -0.070, -0.145)
H30: at (-1.722, 0.811, -1.246); force (0.015, -0.094, -0.331)

**O=[N+]([O-])COC[C@@H]1CO1**

Energy above the relaxed shape: 1.080 eV

O1: at (-1.331, 1.017, -2.408); force (-3.378, -0.614, 5.526)
N2: at (-2.074, 0.890, -1.159); force (1.614, 0.255, -4.391)
O3: at (-3.263, 0.644, -1.045); force (1.511, 0.295, -0.695)
C4: at (-1.329, 1.058, 0.164); force (0.431, 0.092, -0.453)
O5: at (-0.039, 1.477, -0.015); force (-0.112, -0.047, 0.133)
C6: at (0.884, 0.443, -0.359); force (0.014, -0.023, -0.026)
C7: at (1.202, -0.430, 0.811); force (0.016, 0.013, 0.011)
C8: at (1.549, -1.835, 0.610); force (0.012, 0.014, 0.005)
O9: at (0.253, -1.471, 1.087); force (-0.019, -0.004, 0.021)
H10: at (-1.431, 0.090, 0.652); force (-0.008, -0.042, -0.053)
H11: at (-1.886, 1.824, 0.692); force (-0.033, 0.032, -0.049)
H12: at (0.498, -0.156, -1.185); force (-0.021, 0.041, -0.006)
H13: at (1.779, 0.965, -0.693); force (-0.012, 0.000, -0.002)
H14: at (1.569, 0.073, 1.699); force (-0.006, -0.007, -0.010)
H15: at (2.178, -2.333, 1.334); force (-0.001, 0.000, 0.010)
H16: at (1.567, -2.235, -0.395); force (-0.008, -0.005, -0.020)

**CO[C@@](O)(COC(F)(F)F)Oc1ccccc1**

Energy above the relaxed shape: 0.380 eV

C1: at (-1.711, 1.578, -2.445); force (-0.656, -0.901, -0.648)
O2: at (-1.736, 1.170, -1.071); force (-0.456, 0.043, -0.631)
C3: at (-0.626, 1.485, -0.377); force (2.046, -0.990, -0.281)
O4: at (-0.313, 2.798, -0.473); force (-1.500, 1.110, -0.625)
C5: at (-0.870, 1.049, 1.027); force (-0.924, -1.666, 1.390)
O6: at (0.272, 1.393, 1.819); force (0.607, 0.510, -1.299)
C7: at (0.292, 0.997, 3.069); force (-0.619, -1.818, 0.480)
F8: at (-0.774, 1.434, 3.725); force (-0.159, 0.325, 0.622)
F9: at (1.396, 1.402, 3.667); force (-0.274, -0.028, -0.223)
F10: at (0.225, -0.380, 3.174); force (0.352, 1.136, -0.056)
O11: at (0.590, 0.841, -0.894); force (-0.587, 0.194, 0.018)
C12: at (0.719, -0.511, -0.732); force (1.245, -0.955, 0.788)
C13: at (1.859, -0.978, 0.005); force (-2.023, 0.434, -1.254)
C14: at (2.045, -2.331, 0.184); force (0.679, 0.253, 0.309)
C15: at (1.149, -3.246, -0.340); force (-0.892, -0.396, -0.289)
C16: at (0.017, -2.817, -1.035); force (1.644, 1.483, 0.405)
C17: at (-0.161, -1.436, -1.268); force (-1.016, -0.528, -0.063)
H18: at (-0.855, 1.165, -2.982); force (0.103, -0.021, 0.299)
H19: at (-1.681, 2.649, -2.520); force (-0.181, 0.380, -0.044)
H20: at (-2.622, 1.143, -2.930); force (0.689, 0.578, 0.673)
H21: at (0.553, 2.966, -0.150); force (1.070, -0.078, 0.432)
H22: at (-1.091, -0.057, 1.120); force (0.482, 1.180, -0.350)
H23: at (-1.754, 1.567, 1.378); force (-0.014, 0.247, 0.158)
H24: at (2.506, -0.237, 0.393); force (0.641, 0.462, 0.406)
H25: at (2.920, -2.627, 0.753); force (-0.166, -0.264, -0.114)
H26: at (1.274, -4.310, -0.208); force (0.217, -0.051, 0.139)
H27: at (-0.641, -3.527, -1.444); force (-0.818, -0.640, -0.396)
H28: at (-1.064, -1.115, -1.798); force (0.509, 0.005, 0.152)

**C=C[C@@H](OC/C=C/[S@@](C)=O)c1ccc(N)cc1**

Energy above the relaxed shape: 3.142 eV

C1: at (1.751, -1.062, 2.743); force (2.112, 5.007, 5.007)
C2: at (1.205, -1.861, 1.954); force (-2.043, -5.204, -4.738)
C3: at (0.031, -1.537, 1.038); force (1.167, 0.261, -0.433)
O4: at (-0.319, -0.180, 1.354); force (-2.047, -0.846, -1.466)
C5: at (-1.621, 0.149, 0.688); force (2.967, -2.140, 0.742)
C6: at (-1.944, 1.450, 1.063); force (-1.505, 5.603, 0.772)
C7: at (-1.243, 2.318, 1.831); force (-2.558, 0.131, -1.121)
S8: at (-1.959, 3.986, 2.189); force (3.548, -1.612, 1.289)
C9: at (-0.560, 4.901, 1.440); force (-0.403, -2.549, -1.737)
O10: at (-3.044, 4.100, 1.284); force (-3.228, 0.609, -2.199)
C11: at (0.416, -1.764, -0.490); force (0.157, 2.003, 3.203)
C12: at (-0.290, -2.698, -1.180); force (2.513, 1.752, -1.491)
C13: at (0.056, -2.833, -2.506); force (1.575, 1.911, -3.862)
C14: at (0.974, -1.901, -3.206); force (-1.190, -1.669, 4.255)
N15: at (1.412, -2.003, -4.492); force (-5.493, -7.417, 1.615)
C16: at (1.605, -1.008, -2.304); force (3.467, 0.804, -10.522)
C17: at (1.421, -0.892, -1.087); force (-3.193, -0.521, 10.097)
H18: at (2.578, -1.389, 3.393); force (-0.347, 0.335, -0.486)
H19: at (1.322, -0.014, 2.960); force (0.819, -1.816, -0.537)
H20: at (1.646, -2.908, 1.783); force (-0.758, 1.556, 0.327)
H21: at (-0.810, -2.202, 1.285); force (0.112, 0.087, -0.125)
H22: at (-2.419, -0.503, 0.996); force (-0.169, -0.806, 0.225)
H23: at (-1.473, 0.059, -0.369); force (-0.028, -0.139, -0.741)
H24: at (-2.863, 1.930, 0.634); force (0.626, -0.725, 0.276)
H25: at (-0.390, 2.016, 2.307); force (2.174, -0.447, 1.263)
H26: at (0.323, 4.562, 1.963); force (0.358, 0.286, 0.169)
H27: at (-0.504, 4.499, 0.333); force (-0.188, 1.229, 2.089)
H28: at (-0.798, 5.926, 1.579); force (0.113, 0.905, -0.227)
H29: at (-1.024, -3.251, -0.742); force (-1.840, -1.548, 1.097)
H30: at (-0.417, -3.488, -3.192); force (-0.662, -0.967, -0.168)
H31: at (0.719, -2.561, -5.077); force (1.742, 1.328, 0.789)
H32: at (1.830, -1.320, -4.895); force (3.130, 5.510, -3.075)
H33: at (2.394, -0.389, -2.814); force (-0.701, -0.324, 0.571)
H34: at (1.902, -0.175, -0.386); force (-0.230, -0.585, -0.857)

**C=CC[C@@H]1CC[C@H]1Cc1ccccc1**

Energy above the relaxed shape: 2.385 eV

C1: at (-1.105, -2.473, 3.037); force (0.011, -2.823, 2.422)
C2: at (-0.252, -2.017, 2.172); force (2.938, 2.100, -1.976)
C3: at (-0.626, -0.998, 1.109); force (-0.566, -0.858, -1.295)
C4: at (0.031, 0.352, 1.274); force (-0.959, 0.118, 1.449)
C5: at (-0.477, 1.163, 2.524); force (1.795, 0.682, -1.543)
C6: at (-0.300, 2.427, 1.652); force (-3.238, 0.440, -0.161)
C7: at (-0.269, 1.589, 0.402); force (-3.937, -1.991, -2.181)
C8: at (0.534, 1.825, -0.884); force (1.552, 2.730, 3.269)
C9: at (0.522, 0.657, -1.752); force (1.030, -0.230, -0.642)
C10: at (1.650, -0.185, -1.748); force (-0.478, -2.131, -2.079)
C11: at (1.674, -1.311, -2.659); force (0.028, 0.930, 1.192)
C12: at (0.516, -1.539, -3.520); force (6.016, -2.298, 1.529)
C13: at (-0.440, -0.654, -3.523); force (-4.149, 2.440, 0.409)
C14: at (-0.524, 0.449, -2.633); force (7.470, -6.523, -0.079)
H15: at (-2.163, -2.283, 2.923); force (0.003, 0.092, 0.301)
H16: at (-0.729, -3.244, 3.809); force (-1.001, 1.384, -1.159)
H17: at (0.889, -2.211, 2.160); force (-2.042, -0.031, 0.439)
H18: at (-1.749, -0.916, 1.011); force (1.087, 0.062, 0.206)
H19: at (-0.252, -1.403, 0.152); force (-0.351, 0.001, 0.085)
H20: at (1.084, 0.216, 1.382); force (1.010, -0.084, -0.031)
H21: at (0.195, 1.113, 3.377); force (-0.686, -0.143, 0.359)
H22: at (-1.522, 1.022, 2.646); force (-0.736, -0.479, 0.773)
H23: at (0.589, 2.892, 1.728); force (3.272, 1.517, 0.811)
H24: at (-1.084, 3.228, 1.751); force (0.626, -0.813, -0.244)
H25: at (-1.378, 1.418, -0.004); force (1.794, 0.356, 1.016)
H26: at (0.192, 2.772, -1.360); force (0.115, -0.706, 0.107)
H27: at (1.565, 2.095, -0.387); force (-1.201, -0.663, -1.626)
H28: at (2.503, 0.024, -1.118); force (-0.092, -0.005, 0.020)
H29: at (2.606, -1.970, -2.627); force (-1.653, 0.821, -0.321)
H30: at (0.632, -2.418, -4.139); force (-0.646, 0.157, -0.252)
H31: at (-1.306, -0.860, -4.131); force (-0.149, 0.222, -0.341)
H32: at (-1.216, 1.058, -2.676); force (-6.858, 5.729, -0.454)

**O/N=C/Cc1ccccc1**

Energy above the relaxed shape: 1.653 eV

O1: at (-0.065, -0.868, -3.949); force (-1.504, -2.368, 3.090)
N2: at (-0.256, 0.146, -3.015); force (1.299, 1.431, -2.526)
C3: at (-0.870, -0.243, -2.015); force (-0.960, 0.306, 1.649)
C4: at (-1.143, 0.696, -0.895); force (0.621, 3.328, -1.661)
C5: at (-0.364, 0.357, 0.266); force (3.634, -0.811, 6.061)
C6: at (1.117, 0.358, 0.366); force (-3.255, -0.351, -3.657)
C7: at (1.802, -0.074, 1.428); force (2.516, -1.260, 4.653)
C8: at (1.117, -0.381, 2.703); force (-0.120, 1.198, -3.245)
C9: at (-0.303, -0.222, 2.705); force (4.476, -1.393, 2.449)
C10: at (-0.935, 0.090, 1.587); force (-1.125, 1.260, -5.441)
H11: at (0.268, -0.517, -4.713); force (1.318, 1.965, -2.521)
H12: at (-1.160, -1.240, -1.889); force (-0.475, -1.582, 0.022)
H13: at (-2.200, 0.813, -0.643); force (0.054, -0.303, -0.166)
H14: at (-0.763, 1.782, -1.226); force (-0.959, -2.210, 0.390)
H15: at (1.625, 0.443, -0.585); force (0.272, 0.441, -0.025)
H16: at (3.003, -0.193, 1.434); force (-3.071, 0.388, -0.268)
H17: at (1.723, -0.675, 3.538); force (-0.178, -0.122, 0.348)
H18: at (-0.752, -0.482, 3.633); force (-0.887, 0.118, 0.369)
H19: at (-1.977, 0.156, 1.540); force (-1.658, -0.036, 0.479)